Bond lengths and angles (computed, isolated molecules, atoms numbered as in the SMILES, hydrogens last):

CC(C)(C)C(Cl)Cl:

{"bond": "C1-C2", "length_angstrom": 1.524}
{"bond": "C2-C3", "length_angstrom": 1.530}
{"bond": "C2-C4", "length_angstrom": 1.530}
{"bond": "C2-C5", "length_angstrom": 1.533}
{"bond": "C5-Cl6", "length_angstrom": 1.781}
{"bond": "C5-Cl7", "length_angstrom": 1.781}
{"bond": "C1-H8", "length_angstrom": 1.089}
{"bond": "C1-H9", "length_angstrom": 1.089}
{"bond": "C1-H10", "length_angstrom": 1.090}
{"bond": "C3-H11", "length_angstrom": 1.090}
{"bond": "C3-H12", "length_angstrom": 1.088}
{"bond": "C3-H13", "length_angstrom": 1.091}
{"bond": "C4-H14", "length_angstrom": 1.088}
{"bond": "C4-H15", "length_angstrom": 1.090}
{"bond": "C4-H16", "length_angstrom": 1.091}
{"bond": "C5-H17", "length_angstrom": 1.086}

{"angle": "C1-C2-C3", "value_degrees": 110.1}
{"angle": "C1-C2-C4", "value_degrees": 110.1}
{"angle": "C1-C2-C5", "value_degrees": 111.9}
{"angle": "C3-C2-C4", "value_degrees": 108.6}
{"angle": "C3-C2-C5", "value_degrees": 108.0}
{"angle": "C4-C2-C5", "value_degrees": 108.1}
{"angle": "C2-C5-Cl6", "value_degrees": 112.9}
{"angle": "C2-C5-Cl7", "value_degrees": 112.8}
{"angle": "Cl6-C5-Cl7", "value_degrees": 108.5}

CC(C)C(Cl)Cl:

{"bond": "C1-C2", "length_angstrom": 1.524}
{"bond": "C2-C3", "length_angstrom": 1.521}
{"bond": "C2-C4", "length_angstrom": 1.523}
{"bond": "C4-Cl5", "length_angstrom": 1.779}
{"bond": "C4-Cl6", "length_angstrom": 1.778}
{"bond": "C1-H7", "length_angstrom": 1.089}
{"bond": "C1-H8", "length_angstrom": 1.090}
{"bond": "C1-H9", "length_angstrom": 1.089}
{"bond": "C2-H10", "length_angstrom": 1.094}
{"bond": "C3-H11", "length_angstrom": 1.089}
{"bond": "C3-H12", "length_angstrom": 1.089}
{"bond": "C3-H13", "length_angstrom": 1.088}
{"bond": "C4-H14", "length_angstrom": 1.084}

{"angle": "C1-C2-C3", "value_degrees": 111.5}
{"angle": "C1-C2-C4", "value_degrees": 110.0}
{"angle": "C3-C2-C4", "value_degrees": 113.2}
{"angle": "C2-C4-Cl5", "value_degrees": 112.4}
{"angle": "C2-C4-Cl6", "value_degrees": 111.4}
{"angle": "Cl5-C4-Cl6", "value_degrees": 109.7}

COc1ccc(C(Cl)Cl)cc1:

{"bond": "C1-O2", "length_angstrom": 1.415}
{"bond": "O2-C3", "length_angstrom": 1.355}
{"bond": "C3:C4", "length_angstrom": 1.400}
{"bond": "C4:C5", "length_angstrom": 1.378}
{"bond": "C5:C6", "length_angstrom": 1.398}
{"bond": "C6-C7", "length_angstrom": 1.492}
{"bond": "C7-Cl8", "length_angstrom": 1.783}
{"bond": "C7-Cl9", "length_angstrom": 1.783}
{"bond": "C6:C10", "length_angstrom": 1.384}
{"bond": "C10:C11", "length_angstrom": 1.396}
{"bond": "C11:C3", "length_angstrom": 1.390}
{"bond": "C1-H12", "length_angstrom": 1.091}
{"bond": "C1-H13", "length_angstrom": 1.084}
{"bond": "C1-H14", "length_angstrom": 1.091}
{"bond": "C4-H15", "length_angstrom": 1.080}
{"bond": "C5-H16", "length_angstrom": 1.081}
{"bond": "C7-H17", "length_angstrom": 1.083}
{"bond": "C10-H18", "length_angstrom": 1.082}
{"bond": "C11-H19", "length_angstrom": 1.078}

{"angle": "C1-O2-C3", "value_degrees": 117.0}
{"angle": "O2-C3-C4", "value_degrees": 115.5}
{"angle": "O2-C3-C11", "value_degrees": 124.5}
{"angle": "C4-C3-C11", "value_degrees": 120.0}
{"angle": "C3-C4-C5", "value_degrees": 120.2}
{"angle": "C4-C5-C6", "value_degrees": 120.4}
{"angle": "C5-C6-C7", "value_degrees": 121.3}
{"angle": "C5-C6-C10", "value_degrees": 119.2}
{"angle": "C7-C6-C10", "value_degrees": 119.5}
{"angle": "C6-C7-Cl8", "value_degrees": 111.7}
{"angle": "C6-C7-Cl9", "value_degrees": 111.6}
{"angle": "Cl8-C7-Cl9", "value_degrees": 109.1}
{"angle": "C6-C10-C11", "value_degrees": 121.1}
{"angle": "C10-C11-C3", "value_degrees": 119.2}

CSC(Cl)Cl:

{"bond": "C1-S2", "length_angstrom": 1.797}
{"bond": "S2-C3", "length_angstrom": 1.781}
{"bond": "C3-Cl4", "length_angstrom": 1.781}
{"bond": "C3-Cl5", "length_angstrom": 1.781}
{"bond": "C1-H6", "length_angstrom": 1.086}
{"bond": "C1-H7", "length_angstrom": 1.087}
{"bond": "C1-H8", "length_angstrom": 1.086}
{"bond": "C3-H9", "length_angstrom": 1.084}

{"angle": "C1-S2-C3", "value_degrees": 100.1}
{"angle": "S2-C3-Cl4", "value_degrees": 113.4}
{"angle": "S2-C3-Cl5", "value_degrees": 113.5}
{"angle": "Cl4-C3-Cl5", "value_degrees": 108.9}